Bond strengths (computed, gas phase, 298.15 K, some bonds left out, from a machine-learned potential, ±0.4 kcal/mol):

O=[N+]([O-])c1ccc(C=NCC2CC2)cc1:

| bond | radicals formed | bond dissociation enthalpy (kcal/mol) |
| --- | --- | --- |
| C-C | O=[N+]([O-])c1cc[c]cc1 + [CH]=NCC1CC1 | 106.4 |
| C-N | [N]=Cc1ccc([N+](=O)[O-])cc1 + [CH2]C1CC1 | 75.6 |
| C-C | [CH2]N=Cc1ccc([N+](=O)[O-])cc1 + [CH]1CC1 | 82.1 |
| C-H | O=[N+]([O-])c1[c]cc(C=NCC2CC2)cc1 + [H] (hydrogen atom) | 115.7 |
| C-H | O=[N+]([O-])c1c[c]c(C=NCC2CC2)cc1 + [H] (hydrogen atom) | 113.8 |
| C-H | O=[N+]([O-])c1ccc([C]=NCC2CC2)cc1 + [H] (hydrogen atom) | 98.4 |
| C-H | O=[N+]([O-])c1ccc(C=N[CH]C2CC2)cc1 + [H] (hydrogen atom) | 77.1 |
| C-H | O=[N+]([O-])c1ccc(C=NC[C]2CC2)cc1 + [H] (hydrogen atom) | 107.5 |
| C-H | O=[N+]([O-])c1ccc(C=NCC2[CH]C2)cc1 + [H] (hydrogen atom) | 108.9 |

OCC=NCC(F)F:

| bond | radicals formed | bond dissociation enthalpy (kcal/mol) |
| --- | --- | --- |
| C-O | [OH] (hydroxyl radical) + [CH2]C=NCC(F)F | 84.7 |
| C-C | [CH2]O + [CH]=NCC(F)F | 89.9 |
| C-N | [N]=CCO + [CH2]C(F)F | 79.8 |
| C-C | [CH2]N=CCO + F[CH]F | 84.1 |
| C-F | OCC=NC[CH]F + [F] (fluorine atom) | 121.3 |
| O-H | [O]CC=NCC(F)F + [H] (hydrogen atom) | 108.7 |
| C-H | O[CH]C=NCC(F)F + [H] (hydrogen atom) | 78.8 |
| C-H | OC[C]=NCC(F)F + [H] (hydrogen atom) | 100.0 |
| C-H | OCC=N[CH]C(F)F + [H] (hydrogen atom) | 91.8 |
| C-H | OCC=NC[C](F)F + [H] (hydrogen atom) | 102.7 |

OCC=NCO:

| bond | radicals formed | bond dissociation enthalpy (kcal/mol) |
| --- | --- | --- |
| C-O | [OH] (hydroxyl radical) + [CH2]C=NCO | 85.0 |
| C-C | [CH2]O + [CH]=NCO | 89.6 |
| C-N | [N]=CCO + [CH2]O | 78.0 |
| C-O | [CH2]N=CCO + [OH] (hydroxyl radical) | 85.9 |
| O-H | [O]CC=NCO + [H] (hydrogen atom) | 107.8 |
| C-H | O[CH]C=NCO + [H] (hydrogen atom) | 79.2 |
| C-H | OC[C]=NCO + [H] (hydrogen atom) | 99.7 |
| C-H | O[CH]N=CCO + [H] (hydrogen atom) | 80.1 |
| O-H | [O]CN=CCO + [H] (hydrogen atom) | 104.1 |

OCCC=NCC1CC1:

| bond | radicals formed | bond dissociation enthalpy (kcal/mol) |
| --- | --- | --- |
| C-O | [OH] (hydroxyl radical) + [CH2]CC=NCC1CC1 | 97.5 |
| C-C | [CH2]O + [CH2]C=NCC1CC1 | 79.0 |
| C-C | [CH2]CO + [CH]=NCC1CC1 | 93.5 |
| C-N | [N]=CCCO + [CH2]C1CC1 | 74.3 |
| C-C | [CH2]N=CCCO + [CH]1CC1 | 87.9 |
| O-H | [O]CCC=NCC1CC1 + [H] (hydrogen atom) | 108.0 |
| C-H | O[CH]CC=NCC1CC1 + [H] (hydrogen atom) | 94.5 |
| C-H | OC[CH]C=NCC1CC1 + [H] (hydrogen atom) | 89.5 |
| C-H | OCC[C]=NCC1CC1 + [H] (hydrogen atom) | 97.2 |
| C-H | OCCC=N[CH]C1CC1 + [H] (hydrogen atom) | 84.5 |
| C-H | OCCC=NC[C]1CC1 + [H] (hydrogen atom) | 107.4 |
| C-H | OCCC=NCC1[CH]C1 + [H] (hydrogen atom) | 108.9 |

OCCC=NCO:

| bond | radicals formed | bond dissociation enthalpy (kcal/mol) |
| --- | --- | --- |
| C-O | [OH] (hydroxyl radical) + [CH2]CC=NCO | 96.9 |
| C-C | [CH2]O + [CH2]C=NCO | 78.3 |
| C-C | [CH2]CO + [CH]=NCO | 93.6 |
| C-N | [N]=CCCO + [CH2]O | 75.8 |
| C-O | [CH2]N=CCCO + [OH] (hydroxyl radical) | 85.3 |
| O-H | [O]CCC=NCO + [H] (hydrogen atom) | 107.7 |
| C-H | O[CH]CC=NCO + [H] (hydrogen atom) | 94.7 |
| C-H | OC[CH]C=NCO + [H] (hydrogen atom) | 89.7 |
| C-H | OCC[C]=NCO + [H] (hydrogen atom) | 97.6 |
| C-H | O[CH]N=CCCO + [H] (hydrogen atom) | 79.6 |
| O-H | [O]CN=CCCO + [H] (hydrogen atom) | 104.1 |

OCN=CC(F)F:

| bond | radicals formed | bond dissociation enthalpy (kcal/mol) |
| --- | --- | --- |
| C-O | [OH] (hydroxyl radical) + [CH2]N=CC(F)F | 84.6 |
| C-N | [CH2]O + [N]=CC(F)F | 77.2 |
| C-C | [CH]=NCO + F[CH]F | 92.4 |
| C-F | OCN=C[CH]F + [F] (fluorine atom) | 107.3 |
| O-H | [O]CN=CC(F)F + [H] (hydrogen atom) | 104.6 |
| C-H | O[CH]N=CC(F)F + [H] (hydrogen atom) | 76.6 |
| C-H | OCN=[C]C(F)F + [H] (hydrogen atom) | 100.6 |
| C-H | OCN=C[C](F)F + [H] (hydrogen atom) | 93.5 |

OCN=Cc1ccco1:

| bond | radicals formed | bond dissociation enthalpy (kcal/mol) |
| --- | --- | --- |
| C-O | [OH] (hydroxyl radical) + [CH2]N=Cc1ccco1 | 78.4 |
| C-N | [CH2]O + [N]=Cc1ccco1 | 77.0 |
| C-C | [CH]=NCO + [c]1ccco1 | 114.2 |
| O-H | [O]CN=Cc1ccco1 + [H] (hydrogen atom) | 103.8 |
| C-H | O[CH]N=Cc1ccco1 + [H] (hydrogen atom) | 70.1 |
| C-H | OCN=[C]c1ccco1 + [H] (hydrogen atom) | 98.8 |
| C-H | OCN=Cc1[c]cco1 + [H] (hydrogen atom) | 120.7 |
| C-H | OCN=Cc1c[c]co1 + [H] (hydrogen atom) | 120.0 |
| C-H | OCN=Cc1cc[c]o1 + [H] (hydrogen atom) | 119.9 |

SC=NCCl:

| bond | radicals formed | bond dissociation enthalpy (kcal/mol) |
| --- | --- | --- |
| C-S | [SH] (sulfanyl radical) + [CH]=NCCl | 78.4 |
| C-N | [N]=CS + [CH2]Cl | 73.3 |
| C-Cl | [CH2]N=CS + [Cl] (chlorine atom) | 70.2 |
| S-H | [S]C=NCCl + [H] (hydrogen atom) | 85.5 |
| C-H | S[C]=NCCl + [H] (hydrogen atom) | 95.6 |
| C-H | SC=N[CH]Cl + [H] (hydrogen atom) | 84.1 |